Bond dissociation enthalpies (calculated, gas phase, 298.15 K, ±0.5 kcal/mol):

**CCc1ccc2ccc(F)cc2n1**

bond: radicals formed | bond dissociation enthalpy (kcal/mol)
- C-C: methyl radical ([CH3]) + [CH2]c1ccc2ccc(F)cc2n1 | 78.7
- C-H: C[CH]c1ccc2ccc(F)cc2n1 + hydrogen atom ([H]) | 86.8
- C-C: ethyl radical ([CH2]C) + Fc1ccc2cc[c]nc2c1 | 98.2
- C-H: [CH2]Cc1ccc2ccc(F)cc2n1 + hydrogen atom ([H]) | 101.9
- C-H: CCc1c[c]c2ccc(F)cc2n1 + hydrogen atom ([H]) | 112.3
- C-H: CCc1[c]cc2ccc(F)cc2n1 + hydrogen atom ([H]) | 113.0
- C-H: CCc1ccc2[c]cc(F)cc2n1 + hydrogen atom ([H]) | 113.2
- C-H: CCc1ccc2c[c]c(F)cc2n1 + hydrogen atom ([H]) | 115.4
- C-H: CCc1ccc2ccc(F)[c]c2n1 + hydrogen atom ([H]) | 117.6
- C-F: CCc1ccc2cc[c]cc2n1 + fluorine atom ([F]) | 126.5

**CS(=O)(=O)c1coc(CN)n1**

- C-S: methyl radical ([CH3]) + NCc1nc([S](=O)=O)co1 | 73.9
- C-N: [CH2]c1nc(S(C)(=O)=O)co1 + amino radical ([NH2]) | 74.4
- C-H: CS(=O)(=O)c1coc([CH]N)n1 + hydrogen atom ([H]) | 78.6
- C-S: C[S](=O)=O + NCc1n[c]co1 | 86.4
- N-H: CS(=O)(=O)c1coc(C[NH])n1 + hydrogen atom ([H]) | 101.6
- C-H: [CH2]S(=O)(=O)c1coc(CN)n1 + hydrogen atom ([H]) | 104.8
- C-C: CS(=O)(=O)c1co[c]n1 + [CH2]N | 106.7
- C-H: CS(=O)(=O)c1[c]oc(CN)n1 + hydrogen atom ([H]) | 123.2

**NC(Cc1ccccc1)Cc1ccco1**

- C-C: N[CH]Cc1ccccc1 + [CH2]c1ccco1 | 68.9
- C-C: N[CH]Cc1ccco1 + benzyl radical ([CH2]c1ccccc1) | 72.3
- C-H: NC([CH]c1ccco1)Cc1ccccc1 + hydrogen atom ([H]) | 87.1
- C-N: amino radical ([NH2]) + [CH](Cc1ccccc1)Cc1ccco1 | 87.8
- C-H: NC([CH]c1ccccc1)Cc1ccco1 + hydrogen atom ([H]) | 89.8
- C-H: N[C](Cc1ccccc1)Cc1ccco1 + hydrogen atom ([H]) | 91.4
- N-H: [NH]C(Cc1ccccc1)Cc1ccco1 + hydrogen atom ([H]) | 100.7
- C-C: [CH2]C(N)Cc1ccco1 + phenyl radical ([c]1ccccc1) | 103.8
- C-H: NC(Cc1c[c]ccc1)Cc1ccco1 + hydrogen atom ([H]) | 112.4
- C-H: NC(Cc1[c]cccc1)Cc1ccco1 + hydrogen atom ([H]) | 112.6
- C-H: NC(Cc1cc[c]cc1)Cc1ccco1 + hydrogen atom ([H]) | 112.8
- C-C: [CH2]C(N)Cc1ccccc1 + [c]1ccco1 | 113.7
- C-H: NC(Cc1ccccc1)Cc1cc[c]o1 + hydrogen atom ([H]) | 119.1
- C-H: NC(Cc1ccccc1)Cc1c[c]co1 + hydrogen atom ([H]) | 119.7
- C-H: NC(Cc1ccccc1)Cc1[c]cco1 + hydrogen atom ([H]) | 119.9

**CN(CBr)C(=O)C[N+](=O)[O-]**

- C-N: [CH2]C(=O)N(C)CBr + O=[N+][O-] | 52.3
- C-Br: [CH2]N(C)C(=O)C[N+](=O)[O-] + bromine atom ([Br]) | 64.2
- C-C: CN([C]=O)CBr + [CH2][N+](=O)[O-] | 81.9
- C-N: C[N]C(=O)C[N+](=O)[O-] + [CH2]Br | 90.9
- C-N: C[N]CBr + O=[C]C[N+](=O)[O-] | 92.7
- C-N: methyl radical ([CH3]) + O=C(C[N+](=O)[O-])[N]CBr | 93.1
- C-H: [CH2]N(CBr)C(=O)C[N+](=O)[O-] + hydrogen atom ([H]) | 95.5
- C-H: CN([CH]Br)C(=O)C[N+](=O)[O-] + hydrogen atom ([H]) | 97.2
- C-H: CN(CBr)C(=O)[CH][N+](=O)[O-] + hydrogen atom ([H]) | 99.1

**COCC(N)CS(C)(=O)=O**

- C-S: COCC(N)C[S](=O)=O + methyl radical ([CH3]) | 71.3
- C-S: [CH2]C(N)COC + C[S](=O)=O | 72.6
- C-C: [CH2]OC + CS(=O)(=O)C[CH]N | 76.7
- C-O: methyl radical ([CH3]) + CS(=O)(=O)CC(N)C[O] | 84.2
- C-N: COC[CH]CS(C)(=O)=O + amino radical ([NH2]) | 86.3
- C-C: COC[CH]N + [CH2]S(C)(=O)=O | 86.4
- C-O: methoxy radical (C[O]) + [CH2]C(N)CS(C)(=O)=O | 87.4
- C-H: COC[C](N)CS(C)(=O)=O + hydrogen atom ([H]) | 88.3
- C-H: CO[CH]C(N)CS(C)(=O)=O + hydrogen atom ([H]) | 95.3
- C-H: [CH2]OCC(N)CS(C)(=O)=O + hydrogen atom ([H]) | 96.6
- C-H: COCC(N)[CH]S(C)(=O)=O + hydrogen atom ([H]) | 99.8
- N-H: COCC([NH])CS(C)(=O)=O + hydrogen atom ([H]) | 101.0
- C-H: [CH2]S(=O)(=O)CC(N)COC + hydrogen atom ([H]) | 104.4

**O=C(NCF)OCBr**

- C-Br: [CH2]OC(=O)NCF + bromine atom ([Br]) | 68.4
- C-O: [O]C(=O)NCF + [CH2]Br | 88.1
- C-O: O=[C]NCF + [O]CBr | 97.4
- C-H: O=C(NCF)O[CH]Br + hydrogen atom ([H]) | 99.9
- C-H: O=C(N[CH]F)OCBr + hydrogen atom ([H]) | 101.4
- C-N: O=[C]OCBr + [NH]CF | 102.7
- C-N: [NH]C(=O)OCBr + [CH2]F | 103.2
- C-F: [CH2]NC(=O)OCBr + fluorine atom ([F]) | 110.1
- N-H: O=C([N]CF)OCBr + hydrogen atom ([H]) | 111.6